Enthalpies of isomers, computed (gas phase, 298.15 K):

C7H8 (±0.7 kJ/mol)

isomer: ΔH relative to the lowest isomer listed (kJ/mol)
C#C/C=C(\C)C=C: 0.0
C#C/C=C(/C)C=C: 1.9

C11H15NO2 (±3 kJ/mol)

CC(C)c1cc(CN)cc(C(=O)O)c1: 0.0
CCOC(=O)[C@@H](N)Cc1ccccc1: 41.7
CC(=O)CC[C@@](N)(O)c1ccccc1: 44.4
CC(=O)C[C@@H](O)Cc1ccc(N)cc1: 51.4
COC(=O)c1cccc(CCCN)c1: 52.1
COC(=O)c1ncccc1C(C)(C)C: 79.3
COCC(=O)N(C)Cc1ccccc1: 126.7
CCCOC(=N)COc1ccccc1: 139.2
OCN1CCO[C@@H](c2ccccc2)C1: 145.8
COC[N@@]1C[C@@H]1c1ccc(OC)cc1: 289.3
CCc1cc(C(C)C)cc([N+](=O)[O-])c1: 296.9
CC(C)c1cccc(CC[N+](=O)[O-])c1: 299.8

C7H9NO (±0.8 kJ/mol)

C=C[C@@H]1CO[C@@H](C#N)C1: 0.0
C=C[C@@H]1CO[C@H](C#N)C1: 1.4

C8H11NO2S (±0.9 kJ/mol)

CS(=O)(=O)[C@@H]1CCC=C[C@H]1C#N: 0.0
CS(=O)(=O)[C@@H]1CCC=C[C@@H]1C#N: 1.8